**Computed conformers (isolated molecules, atoms numbered as in the SMILES, hydrogens last, machine-learned potential, ±0.1 kcal/mol)**

CS[C@@H]1CN[C@](/C=C\C(C)(C)C)(NC(C)=O)S1:

| conformer | shape | ΔE (kcal/mol) |
| --- | --- | --- |
| 1 | C1-S2-C3-C4 63°; N5-C6-C7-C8 -171°; C7-C8-C9-C10 -37°; N5-C6-N13-C14 54°; C6-N13-C14-C15 -177°; hydrogen bond N5-H···O16 2.18 Å | 0.00 |
| 2 | C1-S2-C3-C4 -177°; N5-C6-C7-C8 37°; C7-C8-C9-C10 161°; N5-C6-N13-C14 53°; C6-N13-C14-C15 -176°; hydrogen bond N5-H···O16 2.16 Å | 0.59 |
| 3 | C1-S2-C3-C4 -75°; N5-C6-C7-C8 -41°; C7-C8-C9-C10 84°; N5-C6-N13-C14 -172°; C6-N13-C14-C15 -174° | 1.22 |
| 4 | C1-S2-C3-C4 68°; N5-C6-C7-C8 -167°; C7-C8-C9-C10 -10°; N5-C6-N13-C14 75°; C6-N13-C14-C15 -16° | 1.36 |
| 5 | C1-S2-C3-C4 -74°; N5-C6-C7-C8 179°; C7-C8-C9-C10 15°; N5-C6-N13-C14 80°; C6-N13-C14-C15 -11° | 1.73 |

CS[C@@H]1CN[C@@H](/N=N/c2c[nH]cn2)C[C@@H]1OC(C)C:

| conformer | shape | ΔE (kcal/mol) |
| --- | --- | --- |
| 1 | C1-S2-C3-C4 46°; N5-C6-N7-N8 -147°; N7-N8-C9-C10 -7°; C14-C15-O16-C17 87°; C15-O16-C17-C18 85°; S2 on C3 equatorial; N7 on C6 equatorial; O16 on C15 axial | 0.00 |
| 2 | C1-S2-C3-C4 -82°; N5-C6-N7-N8 -136°; N7-N8-C9-C10 -175°; C14-C15-O16-C17 88°; C15-O16-C17-C18 84°; S2 on C3 equatorial; N7 on C6 equatorial; O16 on C15 axial | 0.15 |
| 3 | C1-S2-C3-C4 45°; N5-C6-N7-N8 21°; N7-N8-C9-C10 177°; C14-C15-O16-C17 88°; C15-O16-C17-C18 84°; S2 on C3 equatorial; N7 on C6 equatorial; O16 on C15 axial | 0.42 |
| 4 | C1-S2-C3-C4 -81°; N5-C6-N7-N8 23°; N7-N8-C9-C10 179°; C14-C15-O16-C17 117°; C15-O16-C17-C18 165°; S2 on C3 equatorial; N7 on C6 equatorial; O16 on C15 axial | 0.55 |
| 5 | C1-S2-C3-C4 -160°; N5-C6-N7-N8 -140°; N7-N8-C9-C10 -177°; C14-C15-O16-C17 92°; C15-O16-C17-C18 82°; S2 on C3 equatorial; N7 on C6 equatorial; O16 on C15 axial | 1.21 |

CS[C@@H]1CN[C@@H](/N=N/c2c[nH]cn2)C[C@H]1OC(C)C:

| conformer | shape | ΔE (kcal/mol) |
| --- | --- | --- |
| 1 | C1-S2-C3-C4 -150°; N5-C6-N7-N8 -17°; N7-N8-C9-C10 -178°; C14-C15-O16-C17 -86°; C15-O16-C17-C18 -84°; S2 on C3 equatorial; N7 on C6 equatorial; O16 on C15 equatorial | 0.00 |
| 2 | C1-S2-C3-C4 -146°; N5-C6-N7-N8 -140°; N7-N8-C9-C10 -178°; C14-C15-O16-C17 -113°; C15-O16-C17-C18 -170°; S2 on C3 equatorial; N7 on C6 equatorial; O16 on C15 equatorial | 0.57 |
| 3 | C1-S2-C3-C4 -144°; N5-C6-N7-N8 24°; N7-N8-C9-C10 180°; C14-C15-O16-C17 -114°; C15-O16-C17-C18 -168°; S2 on C3 equatorial; N7 on C6 equatorial; O16 on C15 equatorial | 0.84 |
| 4 | C1-S2-C3-C4 -75°; N5-C6-N7-N8 -140°; N7-N8-C9-C10 0°; C14-C15-O16-C17 -127°; C15-O16-C17-C18 -161°; S2 on C3 equatorial; N7 on C6 equatorial; O16 on C15 equatorial | 0.85 |
| 5 | C1-S2-C3-C4 57°; N5-C6-N7-N8 25°; N7-N8-C9-C10 180°; C14-C15-O16-C17 -130°; C15-O16-C17-C18 -161°; S2 on C3 equatorial; N7 on C6 equatorial; O16 on C15 equatorial | 1.67 |

CS[C@@H]1CN[C@@H](N[Si](C)(C)C)[C@@]1(C#N)C#Cc1nnn[nH]1:

| conformer | shape | ΔE (kcal/mol) |
| --- | --- | --- |
| 1 | C1-S2-C3-C4 -164°; N5-C6-N7-Si8 -125°; C6-N7-Si8-C9 61° | 0.00 |
| 2 | C1-S2-C3-C4 40°; N5-C6-N7-Si8 -141°; C6-N7-Si8-C9 -56° | 0.97 |
| 3 | C1-S2-C3-C4 -73°; N5-C6-N7-Si8 -137°; C6-N7-Si8-C9 70° | 1.37 |
| 4 | C1-S2-C3-C4 42°; N5-C6-N7-Si8 -141°; C6-N7-Si8-C9 -12° | 1.44 |